Computed reaction enthalpies from bond strengths (gas phase, 298.15 K, bond dissociation enthalpies in kJ/mol, machine-learned potential, ±2 kJ/mol)

FC(F)CCBr + hydrogen peroxide, OO → OC(CBr)C(F)F + water, O: ΔH -262.9 kJ/mol
  broken: C-H in FC(F)CCBr 417.5, O-O in hydrogen peroxide, OO 209.5
  formed: C-O in OC(CBr)C(F)F 393.5, H-O in water, O 496.4

COC(=O)CN=CCF + methane, C → CCC=NCC(=O)OC + hydrogen fluoride, F: ΔH -47.6 kJ/mol
  broken: C-F in COC(=O)CN=CCF 416.8, C-H in methane, C 438.0
  formed: C-C in CCC=NCC(=O)OC 332.1, F-H in hydrogen fluoride, F 570.3